**Isomers, calculated (isolated molecules, 298.15 K, ±0.009 eV)**

C10H13NO2

isomer: relative enthalpy (eV)
C=CO[C@H](/C=C\C#CC)NC(C)=O: 0.000
C=CO[C@H](/C=C/C#CC)NC(C)=O: 0.055

C4H5BrN2O2

NC(=O)[C@H]1C(=O)N[C@@H]1Br: 0.000
NC(=O)[C@H]1C(=O)N[C@H]1Br: 0.088